Electron affinities of radicals, calculated (gas phase, 298.15 K, ±0.02 eV):

radical: anion; electron affinity (eV)
- N#C[CH]CCCC(=O)N=[N+]=[N-]: N#C[CH-]CCCC(=O)N=[N+]=[N-]; 1.696
- N#CCCC[CH]C(=O)N=[N+]=[N-]: N#CCCC[CH-]C(=O)N=[N+]=[N-]; 2.673